Computed reaction enthalpies from bond strengths (isolated molecules, 298.15 K, bond dissociation enthalpies in kJ/mol, machine-learned potential, ±2 kJ/mol)

CC(=O)CSCCO + OO -> CC(=O)CSCC(O)O + O: ΔH -309.1 kJ/mol
  broken: C-H in CC(=O)CSCCO 379.6, O-O in OO 209.5
  formed: C-O in CC(=O)CSCC(O)O 401.8, H-O in O 496.4

C#CCC1C=CCCC1 + ClCl -> C#CCCl + ClC1C=CCCC1: ΔH -79.5 kJ/mol
  broken: C-C in C#CCC1C=CCCC1 263.7, Cl-Cl in ClCl 242.0
  formed: C-Cl in C#CCCl 291.3, C-Cl in ClC1C=CCCC1 293.9

NCC(=O)CN + O -> NCC(=O)C(N)O + [H][H]: ΔH 53.7 kJ/mol
  broken: C-H in NCC(=O)CN 320.5, O-H in O 496.4
  formed: C-O in NCC(=O)C(N)O 327.8, H-H in [H][H] 435.4